Car of single atoms of S, S26, calculated

Start (Å):
S -7.70 0.04 -0.01
S -5.53 -0.04 -0.14
S -3.29 -0.03 0.02
S -0.88 -0.01 0.07
S 1.34 -0.00 -0.01
S 3.68 -0.03 -0.01
S 6.03 0.06 0.03
S 7.78 0.45 0.02
S 7.78 2.72 -0.09
S 5.88 3.10 0.04
S 3.87 3.26 -0.08
S 2.68 5.52 0.03
S 0.85 6.17 -0.04
S -1.42 6.27 -0.01
S -3.35 5.74 -0.11
S -4.35 3.68 0.05
S -6.44 3.10 0.05
S -7.79 2.23 0.11
S -2.53 -2.39 -0.05
S -6.76 -2.35 0.01
S -5.78 -4.20 -0.02
S -3.57 -4.25 0.05
S 6.86 -2.35 0.02
S 2.57 -2.34 0.03
S 3.53 -4.25 -0.11
S 5.76 -4.20 0.03

Relaxed: S12, 2 S4 and 2 S3
Energy released: 1906 kJ/mol, ±2%

Relaxed positions (Å):
S (-5.70, -0.68, -0.38); S (-4.88, -0.13, -2.02); S (-1.11, -0.01, -1.58); S (-0.30, 1.67, -2.13); S (1.69, 1.74, -1.21); S (2.10, -0.13, -0.65); S (5.10, 0.74, 1.10); S (6.28, 1.86, 2.08); S (5.57, 3.84, 1.69); S (4.07, 3.60, 0.54); S (0.91, 5.12, -1.76); S (0.64, 4.89, 0.12); S (-0.58, 6.09, 0.96); S (-2.78, 4.61, -1.60); S (-3.53, 3.15, -0.58); S (-1.92, 2.35, 0.58); S (-2.10, 0.39, 0.36); S (-5.62, 0.55, 1.09); S (0.06, -3.44, -1.77); S (-2.80, -2.86, -0.59); S (-2.17, -4.41, 0.32); S (-0.25, -4.81, -0.50); S (3.09, -3.12, 0.82); S (1.61, -0.15, 1.39); S (0.28, -1.62, 1.65); S (1.57, -3.32, 1.97)

Heated to 2200 K, 1.5 ps at each temperature: 2 S4, 2 S3 and 6 S2

---

Stick-man of single atoms of C, H, N and O, C3H4N6O6

Start (Å):
N (1.12, 0.01, -0.02); O (0.54, 0.91, -0.04); N (-0.58, 1.03, -0.00); H (-1.12, -0.02, -0.00); H (-0.52, -0.99, 0.09); C (0.59, -0.99, 0.01); O (-0.06, -2.31, 0.03); C (-0.05, -3.33, -0.01); N (-0.05, -4.43, -0.02); O (-2.59, -0.43, 0.01); C (-1.63, -1.05, -0.05); N (1.79, -0.82, 0.00); O (2.64, -0.20, -0.11); O (-1.85, -7.48, -0.03); O (-1.36, -6.63, -0.14); N (-0.79, -5.78, -0.06); N (0.84, -5.71, 0.05); H (1.37, -6.64, 0.01); H (1.90, -7.40, -0.11)

Relaxed: CHN, HNO, CNO, CO, NO and 3 other small pieces
Energy released: 6087 kJ/mol, ±2%

---

Wheel of single atoms of H and N, H13N13

Start (Å):
H (2.57, 0.86, 0.19); N (2.01, 1.66, -0.16); H (1.45, 2.41, -0.00); N (0.48, 2.54, 0.11); H (-0.44, 2.64, 0.00); N (-1.32, 2.34, -0.04); H (-2.00, 1.73, 0.08); N (-2.55, 0.85, 0.08); H (-2.72, -0.11, 0.09); N (-2.51, -0.90, -0.00); H (-2.08, -1.80, 0.06); N (-1.46, -2.48, 0.05); H (-0.54, -2.62, -0.02); N (0.46, -2.59, -0.04); H (1.39, -2.28, 0.05); N (2.10, -1.72, 0.07); H (2.51, -0.86, -0.07); N (-1.80, 0.04, 0.02); H (-0.90, -0.06, -0.08); N (-0.03, 0.03, -0.06); H (0.84, 0.15, 0.04); N (1.95, -0.04, 0.03); H (-0.01, -1.83, -0.09); N (-0.02, -0.85, 0.02); H (-0.06, 1.01, -0.01); N (0.11, 1.78, 0.04)

Relaxed: 2 H3N3, H3N2, H2N2, H2N and N2
Energy released: 2626 kcal/mol, ±2%

Heated to 2200 K, 1.5 ps at each temperature: 2 H3N3, 2 H2N2, H3N and N2